Heats of reaction, computed (gas phase, 298.15 K, from a machine-learned potential, ±0.03 eV)

reaction                                                                                 type                                                 ΔH (eV)
CSCCC(Br)c1cccs1 + O[N+](=O)[O-] ⇌ CSCCC(Br)c1cc([N+](=O)[O-])cs1 + O                    nitration of the aromatic ring with nitric acid      -1.234
CSCCC(Br)c1cccs1 + C ⇌ CSCCCBr + Cc1cccs1                                                exchange of groups with methane                      0.199
CSCCC(Br)c1cccs1 + ClCl ⇌ CSCCC(Br)c1cc(Cl)cs1 + Cl                                      chlorination of the aromatic ring                    -1.188
CSCCC(Br)c1cccs1 + O[N+](=O)[O-] ⇌ CSCCC(Br)c1ccc([N+](=O)[O-])s1 + O                    nitration of the aromatic ring with nitric acid      -1.098
CSCCC(Br)c1cccs1 ⇌ CSCC=Cc1cccs1 + Br                                                    loss of hydrogen bromide                             0.558
CSCCC(Br)c1cccs1 + ClCl ⇌ CSCCC(Br)c1ccc(Cl)s1 + Cl                                      chlorination of the aromatic ring                    -1.099
CSCCC(Br)c1cccs1 + C ⇌ CCC(Br)c1cccs1 + CSC                                              exchange of groups with methane                      0.169
CSCCC(Br)c1cccs1 + Cl ⇌ CSCCC(Cl)c1cccs1 + Br                                            exchange of bromine for chlorine                     0.103
CSCCC(C)Br + Cl ⇌ CSCCC(C)Cl + Br                                                        exchange of bromine for chlorine                     0.081
CSCCC(C)Br + N ⇌ CSCCC(C)N + Br                                                          exchange of bromine for amino                        0.245
CSCCC(C)Br + ClCl ⇌ CSC(Cl)CC(C)Br + Cl                                                  chlorination of a saturated carbon                   -1.294
CSCCC(C)Br + OO ⇌ CC(Br)CCS(C)=O + O                                                     oxidation of the sulfur atom with hydrogen peroxide  -2.295
CSCCC(C)Br + ClCl ⇌ CC(Br)CCSCCl + Cl                                                    chlorination of a saturated carbon                   -1.209
CSCCC(C)Br ⇌ CC=CCSC + Br                                                                loss of hydrogen bromide                             0.732
CSCCC(C)Br ⇌ C=CCCSC + Br                                                                loss of hydrogen bromide                             0.889
CSCCC(C)Br + C ⇌ CC + CSCCCBr                                                            exchange of groups with methane                      0.246
C[Si](C)(C)CCC(Br)c1cccs1 + O[N+](=O)[O-] ⇌ C[Si](C)(C)CCC(Br)c1cc([N+](=O)[O-])cs1 + O  nitration of the aromatic ring with nitric acid      -1.246
C[Si](C)(C)CCC(Br)c1cccs1 + Cl ⇌ C[Si](C)(C)CCC(Cl)c1cccs1 + Br                          exchange of bromine for chlorine                     0.107
C[Si](C)(C)CCC(Br)c1cccs1 + ClCl ⇌ C[Si](C)(C)CCC(Br)c1sccc1Cl + Cl                      chlorination of the aromatic ring                    -1.229
C[Si](C)(C)CCC(Br)c1cccs1 ⇌ C[Si](C)(C)CC=Cc1cccs1 + Br                                  loss of hydrogen bromide                             0.529
C[Si](C)(C)CCC(Br)c1cccs1 + O[N+](=O)[O-] ⇌ C[Si](C)(C)CCC(Br)c1sccc1[N+](=O)[O-] + O    nitration of the aromatic ring with nitric acid      -1.185
C[Si](C)(C)CCC(Br)c1cccs1 + C ⇌ CCC(Br)c1cccs1 + C[Si](C)(C)C                            exchange of groups with methane                      0.046
C[Si](C)(C)CCC(Br)c1cccs1 + ClCl ⇌ C[Si](C)(CCl)CCC(Br)c1cccs1 + Cl                      chlorination of a saturated carbon                   -1.109
C[Si](C)(C)CCC(Br)c1cccs1 + C ⇌ CC(Br)c1cccs1 + CC[Si](C)(C)C                            exchange of groups with methane                      0.210